## Conformers of O=[N+]([O-])CCc1cccc(Cc2ccccc2)c1, computed (gas phase, atoms numbered as in the SMILES, hydrogens last, machine-learned potential, ±0.1 kcal/mol)

conformer: shape | relative energy (kcal/mol)
1: O1-N2-C4-C5 61°; N2-C4-C5-C6 63°; C4-C5-C6-C7 92°; C9-C10-C11-C12 -72°; C10-C11-C12-C13 124° | 0.00
2: O1-N2-C4-C5 120°; N2-C4-C5-C6 -60°; C4-C5-C6-C7 -83°; C9-C10-C11-C12 129°; C10-C11-C12-C13 -39° | 0.42
3: O1-N2-C4-C5 -51°; N2-C4-C5-C6 -62°; C4-C5-C6-C7 100°; C9-C10-C11-C12 -124°; C10-C11-C12-C13 43° | 0.48
4: O1-N2-C4-C5 88°; N2-C4-C5-C6 -179°; C4-C5-C6-C7 90°; C9-C10-C11-C12 -120°; C10-C11-C12-C13 63° | 0.90
5: O1-N2-C4-C5 -53°; N2-C4-C5-C6 -63°; C4-C5-C6-C7 95°; C9-C10-C11-C12 -39°; C10-C11-C12-C13 -67° | 0.97